## Vibrations, calculated (isolated molecules, harmonic)

### O=S(=O)(Cc1ccccc1)NCC(F)(F)F, C9H10F3NO2S

Harmonic vibrations (cm^-1): 24, 35, 50, 66, 76, 93, 174, 203, 232, 234, 279, 304, 331, 368, 374, 411, 465, 492, 522, 538, 553, 580, 617, 628, 665, 710, 733, 785, 837, 845, 859, 861, 908, 941, 982, 992, 1009, 1020, 1051, 1099, 1154, 1157, 1175, 1186, 1190, 1204, 1212, 1230, 1296, 1312, 1322, 1333, 1366, 1397, 1432, 1458, 1473, 1479, 1490, 1535, 1634, 1654, 3073, 3086, 3143, 3150, 3182, 3188, 3196, 3203, 3211, 3639
Zero-point energy: 501 kJ/mol
Entropy at 298.15 K (vibrations below 60 cm^-1 counted as 60): 517.3 J/(mol K)
Rotational constants (GHz): 0.676, 0.372, 0.271

### O=S(=O)(Cc1ccccc1)NCc1ccccc1, C14H15NO2S

Harmonic vibrations (cm^-1): 25, 31, 62, 71, 77, 111, 141, 198, 211, 263, 281, 309, 348, 363, 410, 415, 422, 444, 467, 509, 540, 558, 604, 610, 628, 628, 712, 715, 731, 762, 785, 830, 836, 844, 865, 868, 906, 942, 947, 983, 994, 994, 1009, 1011, 1018, 1019, 1049, 1051, 1093, 1099, 1108, 1154, 1174, 1174, 1187, 1199, 1203, 1228, 1240, 1247, 1291, 1332, 1337, 1364, 1367, 1381, 1392, 1454, 1461, 1488, 1489, 1493, 1533, 1534, 1632, 1633, 1653, 1653, 3068, 3071, 3137, 3139, 3167, 3171, 3177, 3185, 3187, 3193, 3196, 3202, 3208, 3209, 3583
Zero-point energy: 700 kJ/mol
Entropy at 298.15 K (vibrations below 60 cm^-1 counted as 60): 527.7 J/(mol K)
Rotational constants (GHz): 0.477, 0.392, 0.253

### O=[N+]([O-])CNS(=O)(=O)CCO, C3H8N2O5S

Harmonic vibrations (cm^-1): 24, 49, 63, 91, 162, 175, 253, 258, 317, 348, 384, 435, 468, 501, 502, 557, 574, 609, 691, 743, 843, 867, 895, 949, 1042, 1061, 1099, 1182, 1200, 1209, 1220, 1280, 1331, 1356, 1393, 1399, 1407, 1432, 1451, 1466, 1486, 1519, 1631, 3030, 3083, 3115, 3116, 3152, 3187, 3615, 3789
Zero-point energy: 371 kJ/mol
Entropy at 298.15 K (vibrations below 60 cm^-1 counted as 60): 448.2 J/(mol K)
Rotational constants (GHz): 1.874, 0.585, 0.514

### O=[N+]([O-])CNS(=O)(=O)Cc1ccccc1, C8H10N2O4S

Harmonic vibrations (cm^-1): 25, 37, 49, 75, 86, 106, 186, 251, 263, 278, 302, 338, 371, 379, 412, 465, 508, 540, 552, 595, 619, 628, 703, 711, 735, 780, 835, 845, 864, 893, 908, 946, 994, 1011, 1020, 1052, 1052, 1101, 1160, 1176, 1192, 1205, 1207, 1230, 1292, 1304, 1334, 1363, 1368, 1400, 1411, 1451, 1462, 1483, 1490, 1535, 1630, 1634, 1654, 3072, 3118, 3153, 3184, 3187, 3191, 3199, 3206, 3212, 3626
Zero-point energy: 494 kJ/mol
Entropy at 298.15 K (vibrations below 60 cm^-1 counted as 60): 496.6 J/(mol K)
Rotational constants (GHz): 0.850, 0.403, 0.305

### O=[N+]([O-])CS(=O)(=O)NCBr, C2H5BrN2O4S

Harmonic vibrations (cm^-1): 33, 50, 75, 134, 158, 213, 264, 307, 333, 396, 465, 517, 537, 569, 600, 647, 743, 772, 841, 942, 945, 964, 1141, 1188, 1220, 1242, 1293, 1307, 1400, 1425, 1435, 1471, 1495, 1624, 3101, 3139, 3189, 3221, 3566
Zero-point energy: 257 kJ/mol
Entropy at 298.15 K (vibrations below 60 cm^-1 counted as 60): 434.4 J/(mol K)
Rotational constants (GHz): 1.168, 0.586, 0.453

### O=[N+]([O-])CS(=O)(=O)NCCl, C2H5ClN2O4S

Harmonic vibrations (cm^-1): 35, 54, 83, 141, 165, 233, 265, 309, 362, 397, 470, 528, 538, 590, 630, 698, 744, 780, 847, 944, 949, 1004, 1143, 1189, 1222, 1256, 1305, 1337, 1401, 1425, 1436, 1476, 1497, 1625, 3107, 3132, 3193, 3209, 3566
Zero-point energy: 259 kJ/mol
Entropy at 298.15 K (vibrations below 60 cm^-1 counted as 60): 424.5 J/(mol K)
Rotational constants (GHz): 1.298, 0.846, 0.621